**Calculated conformers (gas phase, atoms numbered as in the SMILES, hydrogens last, machine-learned potential, ±0.4 kJ/mol)**

c1ccc(SC[C@@H]2CCC[C@H]3CCN[C@H]3C2)cc1

conformer: shape | relative energy (kJ/mol)
- 1: C3-C4-S5-C6 -57°; C4-S5-C6-C7 -57°; S5-C6-C7-C8 -73° | 0.00
- 2: C3-C4-S5-C6 -120°; C4-S5-C6-C7 61°; S5-C6-C7-C8 -177° | 6.31
- 3: C3-C4-S5-C6 54°; C4-S5-C6-C7 90°; S5-C6-C7-C8 -62° | 7.88
- 4: C3-C4-S5-C6 -61°; C4-S5-C6-C7 -63°; S5-C6-C7-C8 -69° | 8.10
- 5: C3-C4-S5-C6 -53°; C4-S5-C6-C7 -88°; S5-C6-C7-C8 67° | 8.59

c1ccc(SCC2CCCCC2)nc1

- 1: C3-C4-S5-C6 -176°; C4-S5-C6-C7 77°; S5-C6-C7-C8 -170°; C6 on C7 axial | 0.00
- 2: C3-C4-S5-C6 172°; C4-S5-C6-C7 -102°; S5-C6-C7-C8 -167°; C6 on C7 axial | 1.00
- 3: C3-C4-S5-C6 -4°; C4-S5-C6-C7 -76°; S5-C6-C7-C8 -65°; C6 on C7 equatorial | 3.56
- 4: C3-C4-S5-C6 177°; C4-S5-C6-C7 -179°; S5-C6-C7-C8 -65°; C6 on C7 axial | 4.27
- 5: C3-C4-S5-C6 172°; C4-S5-C6-C7 -93°; S5-C6-C7-C8 66°; C6 on C7 axial | 15.64

c1ccc(SC[C@@H]2CCCC[C@@H]3CC[C@@H]32)cc1

- 1: C3-C4-S5-C6 -60°; C4-S5-C6-C7 -62°; S5-C6-C7-C8 -66° | 0.00
- 2: C3-C4-S5-C6 -63°; C4-S5-C6-C7 -62°; S5-C6-C7-C8 -58° | 2.03
- 3: C3-C4-S5-C6 -3°; C4-S5-C6-C7 -176°; S5-C6-C7-C8 -60° | 3.50
- 4: C3-C4-S5-C6 -118°; C4-S5-C6-C7 94°; S5-C6-C7-C8 -65° | 3.76
- 5: C3-C4-S5-C6 64°; C4-S5-C6-C7 175°; S5-C6-C7-C8 -62° | 6.80

c1ccc(SC[C@@H]2CCCC[C@@H]3CC[C@H]32)cc1

- 1: C3-C4-S5-C6 -122°; C4-S5-C6-C7 90°; S5-C6-C7-C8 65° | 0.00
- 2: C3-C4-S5-C6 -57°; C4-S5-C6-C7 -62°; S5-C6-C7-C8 -64° | 0.31
- 3: C3-C4-S5-C6 -65°; C4-S5-C6-C7 -63°; S5-C6-C7-C8 -65° | 0.34
- 4: C3-C4-S5-C6 5°; C4-S5-C6-C7 178°; S5-C6-C7-C8 -65° | 4.00
- 5: C3-C4-S5-C6 56°; C4-S5-C6-C7 89°; S5-C6-C7-C8 -64° | 4.73